Distorted molecules, computed positions (Å) and forces (eV/Å, ±0.009). Atoms in the order of the SMILES, hydrogens last

C=C[C@@H](CCl)O/C=C\SC

Energy above the relaxed shape: 0.98 eV

21
positions, forces
C -0.26 -1.11 1.83 -0.02 0.01 -0.01
C -1.50 -1.00 1.34 -0.02 -0.01 0.00
C -1.88 -0.06 0.23 0.00 -0.01 0.01
C -2.76 1.04 0.77 -0.03 -0.03 0.00
Cl -3.50 1.99 -0.54 0.00 0.00 0.00
O -0.75 0.56 -0.35 0.03 -0.01 -0.01
C -0.09 -0.19 -1.27 -0.02 0.02 0.02
C 1.22 -0.04 -1.47 -0.03 -0.01 0.03
S 2.18 1.09 -0.54 0.22 -0.10 -0.18
C 3.82 0.43 -0.92 0.42 0.38 -3.61
H -0.05 -1.80 2.64 0.01 -0.01 0.01
H 0.55 -0.52 1.44 0.01 0.00 0.00
H -2.30 -1.60 1.74 0.01 0.01 0.00
H -2.43 -0.61 -0.55 0.00 0.00 0.00
H -2.17 1.72 1.38 0.02 0.02 0.01
H -3.57 0.63 1.37 0.01 0.00 -0.01
H -0.69 -0.88 -1.86 0.00 0.00 0.00
H 1.71 -0.58 -2.27 0.03 0.02 0.00
H 4.07 0.50 -2.31 -0.70 -0.27 4.36
H 4.54 1.06 -0.40 0.04 0.03 -0.29
H 3.92 -0.59 -0.57 0.03 -0.05 -0.32

CC#C/C=C\C=C/c1ccc(Cl)cc1

Energy above the relaxed shape: 0.54 eV

25
positions, forces
C 2.28 0.26 -5.18 -0.20 -1.66 -1.59
C 1.24 0.00 -4.23 -3.38 -0.40 3.35
C 0.35 -0.17 -3.37 3.30 0.60 -3.01
C -0.66 -0.40 -2.43 -2.64 -0.68 -0.76
C -0.52 -0.39 -1.11 1.04 0.40 1.27
C 0.75 -0.14 -0.46 0.80 0.31 1.05
C 1.01 0.02 0.87 -2.85 -0.39 0.07
C -0.07 0.04 1.98 2.12 0.31 -2.27
C -1.26 0.73 1.82 1.28 0.02 -1.89
C -2.15 0.77 2.80 -1.95 0.16 2.25
C -1.87 0.15 4.01 0.82 -1.41 1.13
Cl -3.04 0.09 5.32 0.19 0.26 -0.50
C -0.67 -0.57 4.22 -0.89 0.93 -0.66
C 0.24 -0.59 3.17 0.50 -0.49 0.94
H 3.19 -0.24 -4.85 0.10 0.22 -0.24
H 2.43 1.30 -5.34 0.26 0.78 -0.08
H 1.93 -0.21 -6.16 0.68 0.61 0.97
H -1.69 -0.63 -2.82 1.30 0.34 0.30
H -1.35 -0.53 -0.45 -0.47 -0.22 -0.08
H 1.62 -0.09 -1.10 -0.05 -0.08 -0.20
H 2.01 0.10 1.23 0.75 0.10 0.06
H -1.45 1.26 0.89 0.09 -0.04 0.02
H -3.10 1.27 2.74 -0.18 0.24 -0.28
H -0.48 -1.04 5.16 0.04 -0.14 0.24
H 1.22 -1.08 3.29 -0.65 0.22 -0.11

O=C(O)C/C=C/C=C\C=C\CCl

Energy above the relaxed shape: 0.28 eV

23
positions, forces
O -3.46 -2.53 1.59 0.50 1.12 0.86
C -3.14 -1.58 2.29 -0.27 -0.77 -0.71
O -4.02 -0.93 3.06 -0.41 0.03 0.16
C -1.76 -0.95 2.42 -0.61 -1.09 -0.83
C -0.86 -1.52 1.39 1.43 0.73 -1.11
C -0.13 -0.75 0.54 -1.26 1.35 1.50
C 0.76 -1.25 -0.43 0.85 -2.38 -0.78
C 1.50 -0.57 -1.33 0.36 0.42 -0.35
C 1.56 0.88 -1.45 -2.18 -0.31 2.27
C 2.24 1.52 -2.37 1.83 0.39 -1.93
C 2.24 3.00 -2.51 0.24 -0.09 -0.56
Cl 3.92 3.67 -2.25 -0.60 -0.16 -0.06
H -4.88 -1.35 2.94 0.13 0.01 0.01
H -1.42 -1.17 3.41 0.21 -0.06 0.64
H -1.87 0.11 2.31 0.00 0.47 0.00
H -0.72 -2.59 1.28 -0.34 -0.02 0.29
H -0.22 0.36 0.62 -0.04 -1.06 -0.02
H 0.87 -2.37 -0.47 -0.25 1.28 0.07
H 2.13 -1.11 -2.03 -0.09 -0.10 0.17
H 0.92 1.45 -0.73 0.83 -0.48 -0.85
H 2.89 0.96 -3.08 -0.58 0.44 0.58
H 1.94 3.30 -3.52 0.26 -0.02 0.28
H 1.57 3.45 -1.81 -0.04 0.31 0.36

O=C(CC1CC1)[C@@H](O)Cl

Energy above the relaxed shape: 0.57 eV

18
positions, forces
O 0.76 -0.66 -2.41 -0.06 -0.12 0.03
C 0.07 -0.34 -1.47 0.79 0.33 -0.03
C 0.08 -1.08 -0.15 -0.05 -0.09 0.01
C -0.18 -0.21 1.05 0.02 0.02 0.03
C 0.92 0.68 1.55 -0.01 -0.01 0.00
C 0.51 -0.53 2.34 0.00 0.00 0.01
C -0.87 0.85 -1.66 3.86 1.54 0.67
O -0.62 1.49 -2.83 0.55 0.52 -0.82
Cl -2.34 0.20 -1.62 -5.84 -2.47 0.05
H -0.67 -1.87 -0.22 0.02 -0.03 0.03
H 1.05 -1.57 -0.07 -0.01 0.00 -0.01
H -1.19 0.17 1.14 0.01 0.00 0.01
H 1.87 0.64 1.03 -0.01 0.00 0.00
H 0.66 1.65 1.94 0.00 -0.01 -0.01
H -0.03 -0.38 3.26 0.01 0.00 -0.01
H 1.18 -1.38 2.34 0.00 0.00 0.01
H -0.86 1.54 -0.83 0.69 0.23 0.03
H -0.13 0.87 -3.38 0.04 0.08 0.02

C=Cc1cccnc1CC#N

Energy above the relaxed shape: 5.38 eV

19
positions, forces
C 1.27 -0.31 2.54 -3.69 -0.78 -6.86
C 0.33 0.30 1.57 8.30 -13.44 0.82
C 0.14 -0.38 0.22 -1.00 2.37 5.06
C 0.01 -1.75 0.18 -1.91 11.23 -17.49
C -0.19 -2.18 -1.24 -0.61 -4.11 4.60
C -0.45 -1.30 -2.21 1.67 3.42 0.09
N -0.24 0.10 -2.06 -1.54 -0.50 1.72
C -0.13 0.60 -0.74 0.26 -5.49 -5.55
C -0.05 2.04 -0.59 -5.38 -0.21 -5.62
C -1.22 2.55 0.07 0.41 0.44 0.86
N -2.04 2.98 0.74 -0.80 0.24 0.22
H 1.54 0.09 3.42 0.62 1.36 2.70
H 1.70 -1.32 2.23 -0.43 1.41 0.60
H 0.02 1.12 1.78 -4.19 10.29 2.33
H 0.12 -2.33 0.79 2.12 -11.10 12.50
H -0.32 -3.37 -1.39 0.32 3.04 0.04
H -0.59 -1.69 -3.18 -0.26 0.29 -1.03
H -0.12 2.45 -1.68 0.58 -0.67 1.96
H 0.79 2.21 -0.16 5.54 2.21 3.06

CO/C(CCC(C)=O)=N/CCC#N

Energy above the relaxed shape: 0.40 eV

27
positions, forces
C 0.80 -2.69 -1.86 0.05 0.28 -1.77
O -0.38 -2.21 -1.21 0.66 -0.37 0.06
C -0.45 -0.89 -1.16 0.12 1.66 -0.09
C -1.63 -0.49 -0.30 -0.54 -0.52 -0.39
C -1.33 -0.51 1.21 0.19 -1.47 -0.84
C -1.01 0.80 1.79 1.14 2.53 0.57
C -0.46 0.79 3.23 -1.44 0.52 -0.93
O -1.12 1.88 1.19 -0.13 -1.67 0.53
N 0.41 -0.16 -1.79 -0.47 -0.32 0.49
C 0.38 1.29 -1.67 -0.17 0.36 0.26
C 1.76 1.82 -1.09 -3.13 -1.63 0.79
C 1.95 1.13 0.20 0.49 0.76 -0.80
N 2.16 0.63 1.21 -0.03 -0.42 0.56
H 0.75 -3.75 -1.78 -0.09 -0.85 0.13
H 0.78 -2.41 -2.94 0.00 -0.22 1.05
H 1.72 -2.33 -1.44 -0.12 0.27 0.31
H -2.42 -1.23 -0.53 0.54 0.36 0.23
H -2.02 0.47 -0.58 0.07 0.25 -0.03
H -0.54 -1.28 1.42 -0.47 0.82 0.05
H -2.21 -0.87 1.74 -0.18 -0.07 0.15
H -0.54 1.79 3.65 0.00 -0.08 -0.04
H 0.55 0.49 3.19 0.93 -0.40 0.02
H -1.06 0.09 3.79 0.01 -0.28 0.43
H -0.44 1.66 -1.04 0.39 -0.12 0.02
H 0.21 1.73 -2.65 0.34 -0.19 0.10
H 1.64 2.86 -0.93 0.26 1.06 0.14
H 2.49 1.56 -1.77 1.58 -0.28 -1.00